Molecules in contact, calculated (isolated molecules, best geometry found, against the relaxed molecules far apart, ±0.4 kJ/mol)

pair              interaction energy (kJ/mol)  closest contact
OC=O with CC(C)C  -10.9                        H···H 2.11 Å